**Electron affinities of radicals (calculated, isolated molecules, 298.15 K, ±0.5 kcal/mol)**

radical: anion | electron affinity (kcal/mol)
[O]C(=O)C=CCc1ccncc1: O=C([O-])C=CCc1ccncc1 | 86.2